Calculated conformers (isolated molecules, atoms numbered as in the SMILES, hydrogens last, machine-learned potential, ±0.1 kcal/mol)

**O=C(O)CCOC(=O)/C=C\C1CC1**

{"conformer": "1", "shape": "O1-C2-O3-H14 0°; O1-C2-C4-C5 0°; C2-C4-C5-O6 174°; C4-C5-O6-C7 81°; C5-O6-C7-O8 -1°", "relative_energy_kcal_per_mol": 0.00}
{"conformer": "2", "shape": "O1-C2-O3-H14 0°; O1-C2-C4-C5 -30°; C2-C4-C5-O6 -68°; C4-C5-O6-C7 -177°; C5-O6-C7-O8 2°", "relative_energy_kcal_per_mol": 0.24}
{"conformer": "3", "shape": "O1-C2-O3-H14 0°; O1-C2-C4-C5 1°; C2-C4-C5-O6 -179°; C4-C5-O6-C7 -178°; C5-O6-C7-O8 0°", "relative_energy_kcal_per_mol": 0.52}
{"conformer": "4", "shape": "O1-C2-O3-H14 -1°; O1-C2-C4-C5 -16°; C2-C4-C5-O6 -63°; C4-C5-O6-C7 -81°; C5-O6-C7-O8 -3°", "relative_energy_kcal_per_mol": 0.84}
{"conformer": "5", "shape": "O1-C2-O3-H14 -6°; O1-C2-C4-C5 100°; C2-C4-C5-O6 -69°; C4-C5-O6-C7 91°; C5-O6-C7-O8 1°", "relative_energy_kcal_per_mol": 1.21}

**O=C(O)CCOC(=O)/C=C/CO**

{"conformer": "1", "shape": "O1-C2-O3-H13 0°; O1-C2-C4-C5 -1°; C2-C4-C5-O6 174°; C4-C5-O6-C7 80°; C5-O6-C7-O8 -1°", "relative_energy_kcal_per_mol": 0.00}
{"conformer": "2", "shape": "O1-C2-O3-H13 0°; O1-C2-C4-C5 -23°; C2-C4-C5-O6 -70°; C4-C5-O6-C7 178°; C5-O6-C7-O8 2°", "relative_energy_kcal_per_mol": 0.28}
{"conformer": "3", "shape": "O1-C2-O3-H13 1°; O1-C2-C4-C5 21°; C2-C4-C5-O6 67°; C4-C5-O6-C7 81°; C5-O6-C7-O8 0°", "relative_energy_kcal_per_mol": 0.39}
{"conformer": "4", "shape": "O1-C2-O3-H13 0°; O1-C2-C4-C5 2°; C2-C4-C5-O6 -174°; C4-C5-O6-C7 -80°; C5-O6-C7-O8 1°", "relative_energy_kcal_per_mol": 0.63}
{"conformer": "5", "shape": "O1-C2-O3-H13 0°; O1-C2-C4-C5 -1°; C2-C4-C5-O6 174°; C4-C5-O6-C7 80°; C5-O6-C7-O8 -1°", "relative_energy_kcal_per_mol": 0.65}

**O=C(O)CCOC(=O)/C=C\[SiH3]**

{"conformer": "1", "shape": "O1-C2-O3-H12 0°; O1-C2-C4-C5 -2°; C2-C4-C5-O6 174°; C4-C5-O6-C7 79°; C5-O6-C7-O8 -1°", "relative_energy_kcal_per_mol": 0.00}
{"conformer": "2", "shape": "O1-C2-O3-H12 1°; O1-C2-C4-C5 22°; C2-C4-C5-O6 69°; C4-C5-O6-C7 81°; C5-O6-C7-O8 -1°", "relative_energy_kcal_per_mol": 0.01}
{"conformer": "3", "shape": "O1-C2-O3-H12 1°; O1-C2-C4-C5 20°; C2-C4-C5-O6 70°; C4-C5-O6-C7 -179°; C5-O6-C7-O8 -1°", "relative_energy_kcal_per_mol": 0.10}
{"conformer": "4", "shape": "O1-C2-O3-H12 0°; O1-C2-C4-C5 23°; C2-C4-C5-O6 68°; C4-C5-O6-C7 -176°; C5-O6-C7-O8 -2°", "relative_energy_kcal_per_mol": 0.11}
{"conformer": "5", "shape": "O1-C2-O3-H12 0°; O1-C2-C4-C5 0°; C2-C4-C5-O6 -180°; C4-C5-O6-C7 -180°; C5-O6-C7-O8 0°", "relative_energy_kcal_per_mol": 0.52}

**O=C(O)COC(=O)/C=C\B(O)O**

{"conformer": "1", "shape": "O1-C2-O3-H13 0°; O1-C2-C4-O5 4°; C2-C4-O5-C6 74°; C4-O5-C6-O7 5°; O5-C6-C8-C9 180°; hydrogen bond O12-H···O7 1.74 Å", "relative_energy_kcal_per_mol": 0.00}
{"conformer": "2", "shape": "O1-C2-O3-H13 -3°; O1-C2-C4-O5 164°; C2-C4-O5-C6 -68°; C4-O5-C6-O7 0°; O5-C6-C8-C9 -180°", "relative_energy_kcal_per_mol": 8.16}
{"conformer": "3", "shape": "O1-C2-O3-H13 -1°; O1-C2-C4-O5 7°; C2-C4-O5-C6 74°; C4-O5-C6-O7 2°; O5-C6-C8-C9 -1°", "relative_energy_kcal_per_mol": 9.67}

**O=C(O)COC(=O)/C=C\[C@@H]1CO1**

{"conformer": "1", "shape": "O1-C2-O3-H13 0°; O1-C2-C4-O5 7°; C2-C4-O5-C6 73°; C4-O5-C6-O7 4°; O5-C6-C8-C9 -174°", "relative_energy_kcal_per_mol": 0.00}
{"conformer": "2", "shape": "O1-C2-O3-H13 -2°; O1-C2-C4-O5 171°; C2-C4-O5-C6 -72°; C4-O5-C6-O7 -1°; O5-C6-C8-C9 -173°", "relative_energy_kcal_per_mol": 0.80}
{"conformer": "3", "shape": "O1-C2-O3-H13 3°; O1-C2-C4-O5 -166°; C2-C4-O5-C6 69°; C4-O5-C6-O7 1°; O5-C6-C8-C9 -175°", "relative_energy_kcal_per_mol": 0.84}
{"conformer": "4", "shape": "O1-C2-O3-H13 0°; O1-C2-C4-O5 -5°; C2-C4-O5-C6 173°; C4-O5-C6-O7 0°; O5-C6-C8-C9 -174°", "relative_energy_kcal_per_mol": 1.77}
{"conformer": "5", "shape": "O1-C2-O3-H13 0°; O1-C2-C4-O5 -4°; C2-C4-O5-C6 175°; C4-O5-C6-O7 0°; O5-C6-C8-C9 6°", "relative_energy_kcal_per_mol": 2.11}

**O=C(O)COC(=O)/C=C/[SiH3]**

{"conformer": "1", "shape": "O1-C2-O3-H11 0°; O1-C2-C4-O5 -5°; C2-C4-O5-C6 -74°; C4-O5-C6-O7 -3°; O5-C6-C8-C9 178°", "relative_energy_kcal_per_mol": 0.00}
{"conformer": "2", "shape": "O1-C2-O3-H11 -1°; O1-C2-C4-O5 5°; C2-C4-O5-C6 74°; C4-O5-C6-O7 4°; O5-C6-C8-C9 4°", "relative_energy_kcal_per_mol": 0.59}
{"conformer": "3", "shape": "O1-C2-O3-H11 3°; O1-C2-C4-O5 -167°; C2-C4-O5-C6 69°; C4-O5-C6-O7 1°; O5-C6-C8-C9 179°", "relative_energy_kcal_per_mol": 0.78}
{"conformer": "4", "shape": "O1-C2-O3-H11 -3°; O1-C2-C4-O5 168°; C2-C4-O5-C6 -70°; C4-O5-C6-O7 -1°; O5-C6-C8-C9 -1°", "relative_energy_kcal_per_mol": 1.37}
{"conformer": "5", "shape": "O1-C2-O3-H11 0°; O1-C2-C4-O5 1°; C2-C4-O5-C6 179°; C4-O5-C6-O7 0°; O5-C6-C8-C9 180°", "relative_energy_kcal_per_mol": 1.65}